**Conformers, calculated (gas phase, atoms numbered as in the SMILES, hydrogens last, ±0.004 eV)**

**CCc1ccc(N=[N+]=[N-])o1**

{"conformer": "1", "shape": "C1-C2-C3-C4 0°; C5-C6-N7-N8 179°", "energy_above_the_lowest_ev": 0.000}
{"conformer": "2", "shape": "C1-C2-C3-C4 117°; C5-C6-N7-N8 177°", "energy_above_the_lowest_ev": 0.001}
{"conformer": "3", "shape": "C1-C2-C3-C4 115°; C5-C6-N7-N8 0°", "energy_above_the_lowest_ev": 0.018}

**C#CC/C=C\[C@@H](C=O)c1ccc(F)cc1**

{"conformer": "1", "shape": "C2-C3-C4-C5 -107°; C4-C5-C6-C7 167°; C5-C6-C7-O8 7°; C5-C6-C9-C10 134°", "energy_above_the_lowest_ev": 0.000}
{"conformer": "2", "shape": "C2-C3-C4-C5 94°; C4-C5-C6-C7 129°; C5-C6-C7-O8 7°; C5-C6-C9-C10 100°", "energy_above_the_lowest_ev": 0.008}
{"conformer": "3", "shape": "C2-C3-C4-C5 100°; C4-C5-C6-C7 135°; C5-C6-C7-O8 7°; C5-C6-C9-C10 -80°", "energy_above_the_lowest_ev": 0.009}
{"conformer": "4", "shape": "C2-C3-C4-C5 105°; C4-C5-C6-C7 137°; C5-C6-C7-O8 6°; C5-C6-C9-C10 105°", "energy_above_the_lowest_ev": 0.011}
{"conformer": "5", "shape": "C2-C3-C4-C5 -62°; C4-C5-C6-C7 112°; C5-C6-C7-O8 16°; C5-C6-C9-C10 113°", "energy_above_the_lowest_ev": 0.028}

**CO/C(Cc1ccc([N+](=O)[O-])cc1)=N/CO**

{"conformer": "1", "shape": "C1-O2-C3-C4 -179°; O2-C3-C4-C5 67°; C3-C4-C5-C6 -83°; C7-C8-N9-O10 180°; C3-N14-C15-O16 69°", "energy_above_the_lowest_ev": 0.000}
{"conformer": "2", "shape": "C1-O2-C3-C4 -177°; O2-C3-C4-C5 92°; C3-C4-C5-C6 123°; C7-C8-N9-O10 180°; C3-N14-C15-O16 -74°", "energy_above_the_lowest_ev": 0.023}
{"conformer": "3", "shape": "C1-O2-C3-C4 178°; O2-C3-C4-C5 -64°; C3-C4-C5-C6 -75°; C7-C8-N9-O10 -179°; C3-N14-C15-O16 71°", "energy_above_the_lowest_ev": 0.053}

**CO/C(Cc1ccc([N+](=O)[O-])cc1)=N\CO**

{"conformer": "1", "shape": "C1-O2-C3-C4 6°; O2-C3-C4-C5 75°; C3-C4-C5-C6 45°; C7-C8-N9-O10 -180°; C3-N14-C15-O16 -170°", "energy_above_the_lowest_ev": 0.000}
{"conformer": "2", "shape": "C1-O2-C3-C4 14°; O2-C3-C4-C5 72°; C3-C4-C5-C6 40°; C7-C8-N9-O10 2°; C3-N14-C15-O16 -62°", "energy_above_the_lowest_ev": 0.017}
{"conformer": "3", "shape": "C1-O2-C3-C4 7°; O2-C3-C4-C5 75°; C3-C4-C5-C6 43°; C7-C8-N9-O10 1°; C3-N14-C15-O16 59°", "energy_above_the_lowest_ev": 0.042}
{"conformer": "4", "shape": "C1-O2-C3-C4 1°; O2-C3-C4-C5 178°; C3-C4-C5-C6 87°; C7-C8-N9-O10 1°; C3-N14-C15-O16 170°", "energy_above_the_lowest_ev": 0.053}